## Computed isomers (isolated molecules, 298.15 K)

### C13H16F3N3O2S (±1.3 kJ/mol)

isomer                                                   relative enthalpy (kJ/mol)
CS[C@@H]1C[C@@](C=O)(OC(F)(F)F)CC[C@@H]1/N=C/c1c[nH]cn1  0
CS[C@@H]1C[C@@](C=O)(OC(F)(F)F)CC[C@H]1/N=C/c1c[nH]cn1   10
CS[C@@H]1C[C@@](C=O)(OC(F)(F)F)CC[C@@H]1/N=C\c1c[nH]cn1  17
CS[C@@H]1C[C@@](C=O)(OC(F)(F)F)CC[C@H]1/N=C\c1c[nH]cn1   19

### C5H9NO2 (±0.8 kJ/mol)

isomer          relative enthalpy (kJ/mol)
CC(=O)O/C=C/CN  0
CC(=O)O/C=C\CN  2

### C7H9NO2 (±0.8 kJ/mol)

isomer             relative enthalpy (kJ/mol)
CC#CCC(=O)/N=C/CO  0
CC#CCC(=O)/N=C\CO  10

### C10H14O3 (±1 kJ/mol)

isomer                              relative enthalpy (kJ/mol)
C=C[C@@H]1CCC(=O)[C@H](OC(C)=O)C1   0
C=C[C@@H]1CCC(=O)[C@@H](OC(C)=O)C1  11

### C10H10O2 (±0.9 kJ/mol)

isomer                relative enthalpy (kJ/mol)
O=CC/C=C/c1cccc(O)c1  0
O=CC/C=C\c1cccc(O)c1  3

### C7H14O2SSi (±0.9 kJ/mol)

isomer                      relative enthalpy (kJ/mol)
C[Si](C)(C)/C(O)=C/C(=O)CS  0
C[Si](C)(C)/C(O)=C\C(=O)CS  27

### C11H14F3N3O3 (±1.3 kJ/mol)

isomer                                                  relative enthalpy (kJ/mol)
FC(F)(F)O[C@@H]1C[C@@H]2[C@H](C1)OC[C@H]2OCc1c[nH]nn1   0
FC(F)(F)O[C@@H]1C[C@@H]2[C@H](OCc3c[nH]nn3)CO[C@@H]2C1  3
FC(F)(F)O[C@@H]1C[C@@H]2[C@@H](OCc3c[nH]nn3)CO[C@H]2C1  50

### C5H7BrOS (±1.5 kJ/mol)

isomer                    relative enthalpy (kJ/mol)
C=CCSC(=O)CBr             0
O=C(/C=C/CBr)CS           4
O=C(/C=C/CS)CBr           8
C=C[C@@H](S)O/C=C\Br      109
C#CC[C@@H](Br)[S@](C)=O   182
C#C[C@@H](Br)C[S@@](C)=O  189